Enthalpies of isomers of C8H12ClF2NO (calculated, gas phase, 298.15 K, ±0.2 kcal/mol):

| isomer | relative enthalpy (kcal/mol) |
| --- | --- |
| N[C@@H]1CCCC[C@]1(Cl)C(F)(F)C=O | 0.9 |
| N[C@@H]1CCCC[C@@]1(Cl)C(F)(F)C=O | 0.0 |